Calculated bonds broken and formed (isolated molecules, 298.15 K, bond dissociation enthalpies in kcal/mol, ±0.6 kcal/mol):

CS(=O)(=O)C(CF)C(=O)NCC(N)=O + Cl -> CS(=O)(=O)C(CF)C(=O)NC(Cl)C(N)=O + [H][H]
Broken: C-H in CS(=O)(=O)C(CF)C(=O)NCC(N)=O 88.4, Cl-H in Cl 103.0
Formed: C-Cl in CS(=O)(=O)C(CF)C(=O)NC(Cl)C(N)=O 70.7, H-H in [H][H] 104.1
ΔH = 191.4 - 174.8 = 16.6 kcal/mol